Interaction energies of pyridine (c1ccncc1) and methyl formate (COC=O), N···C (computed, gas phase, molecules kept rigid in the shapes that they have in contact, zero with the same shapes far apart, ±0.1 kcal/mol)

distance (Å)  interaction energy (kcal/mol)
2.85          -1.9
3.05          -3.8
3.25          -4.3
3.45          -4.0
3.65          -3.5
3.95          -2.7
4.25          -2.1
4.75          -1.3
5.25          -0.8
6.25          -0.4
7.25          -0.2
9.25          -0.1